# Computed enthalpies of isomers of C6H6F3NO4 (gas phase, 298.15 K, machine-learned potential, ±1 kJ/mol)

isomer: enthalpy above the lowest of these (kJ/mol)
- CC(=O)OCC(=O)/N=C/OC(F)(F)F: 0.0
- CC(=O)OCC(=O)/N=C\OC(F)(F)F: 9.5